Computed positions (Å), molecules relaxed and distorted. Atoms in the order of the SMILES, hydrogens last

**c1csc([C@@H]2CC[C@@H](C3CC3)C2)c1**

Relaxed:
atom  x (Å)  y (Å)  z (Å)
C1    -0.18  3.91   2.22
C2    -0.86  4.04   1.04
S3    -0.69  2.63   0.07
C4    0.29   1.84   1.24
C5    0.83   0.47   1.01
C6    1.81   0.38   -0.19
C7    1.52   -0.98  -0.83
C8    0.00   -1.09  -0.70
C9    -0.56  -2.45  -1.00
C10   -2.00  -2.59  -1.41
C11   -0.90  -2.82  -2.41
C12   -0.25  -0.61  0.73
C13   0.47   2.65   2.33
H14   -0.16  4.68   2.97
H15   -1.44  4.87   0.69
H16   1.37   0.20   1.93
H17   1.58   1.17   -0.90
H18   2.84   0.51   0.11
H19   1.99   -1.78  -0.26
H20   1.87   -1.05  -1.86
H21   -0.46  -0.38  -1.40
H22   -0.17  -3.25  -0.37
H23   -2.56  -3.44  -1.06
H24   -2.57  -1.68  -1.50
H25   -0.72  -3.84  -2.73
H26   -0.74  -2.07  -3.17
H27   -0.12  -1.45  1.41
H28   -1.26  -0.23  0.88
H29   1.06   2.35   3.19

0.75 eV higher:
atom  x (Å)  y (Å)  z (Å)
C1    -0.22  3.92   2.27
C2    -0.85  4.03   1.04
S3    -0.68  2.64   0.07
C4    0.33   1.84   1.20
C5    0.85   0.46   1.02
C6    1.82   0.40   -0.17
C7    1.46   -0.97  -0.83
C8    0.00   -1.07  -0.73
C9    -0.58  -2.47  -0.97
C10   -2.04  -2.58  -1.40
C11   -0.94  -2.86  -2.43
C12   -0.24  -0.58  0.77
C13   0.50   2.62   2.33
H14   -0.14  4.63   2.95
H15   -1.46  4.84   0.69
H16   1.42   0.17   1.93
H17   1.60   1.17   -0.91
H18   2.84   0.52   0.11
H19   2.00   -1.78  -0.27
H20   1.86   -1.07  -1.85
H21   -0.46  -0.34  -1.43
H22   -0.18  -3.23  -0.37
H23   -2.55  -3.45  -1.07
H24   -2.59  -1.66  -1.49
H25   -0.69  -3.84  -2.74
H26   -0.77  -2.08  -3.17
H27   -0.12  -1.48  1.42
H28   -1.25  -0.22  0.84
H29   1.05   2.37   3.20

**CC#CCc1cccc(CC(C)=O)c1**

5.01 eV higher:
atom  x (Å)  y (Å)  z (Å)
C1    0.74   -3.67  2.53
C2    -0.07  -3.17  1.36
C3    -0.79  -2.67  0.36
C4    -1.64  -2.18  -0.52
C5    -1.24  -0.72  -1.04
C6    -2.11  -0.03  -1.74
C7    -1.71  1.17   -2.22
C8    -0.69  1.80   -1.86
C9    0.47   1.08   -1.09
C10   1.60   1.71   -0.73
C11   1.43   2.96   0.09
C12   1.09   2.58   1.66
O13   1.57   4.06   -0.27
C14   0.01   -0.14  -0.67
H15   0.78   -4.75  2.56
H16   1.66   -3.25  2.52
H17   0.29   -3.34  3.54
H18   -2.67  -2.16  -0.31
H19   -1.43  -2.86  -1.56
H20   -3.15  -0.45  -2.09
H21   -2.47  1.87   -2.82
H22   -0.24  2.90   -2.28
H23   2.18   2.08   -1.59
H24   2.33   0.91   -0.26
H25   0.31   1.79   1.65
H26   0.66   3.49   2.22
H27   1.96   2.09   2.05
H28   0.72   -0.79  -0.02

Relaxed:
atom  x (Å)  y (Å)  z (Å)
C1    0.70   -3.63  2.57
C2    -0.10  -3.12  1.46
C3    -0.76  -2.70  0.54
C4    -1.55  -2.19  -0.57
C5    -1.18  -0.78  -1.01
C6    -2.08  -0.05  -1.78
C7    -1.76  1.23   -2.22
C8    -0.53  1.79   -1.89
C9    0.38   1.07   -1.12
C10   1.69   1.71   -0.73
C11   1.43   2.89   0.20
C12   1.07   2.55   1.62
O13   1.49   4.03   -0.20
C14   0.04   -0.21  -0.68
H15   0.72   -4.72  2.57
H16   1.72   -3.27  2.51
H17   0.28   -3.30  3.53
H18   -2.61  -2.21  -0.31
H19   -1.43  -2.86  -1.43
H20   -3.04  -0.48  -2.04
H21   -2.46  1.79   -2.82
H22   -0.28  2.79   -2.22
H23   2.22   2.09   -1.60
H24   2.32   0.98   -0.22
H25   0.32   1.76   1.65
H26   0.71   3.44   2.14
H27   1.96   2.17   2.13
H28   0.74   -0.76  -0.07

**CP(C)C[SiH3]**

0.48 eV higher:
atom  x (Å)  y (Å)  z (Å)
C1    1.21   -0.82  -1.01
P2    0.64   0.75   -0.33
C3    1.74   0.80   1.17
C4    -0.87  0.23   0.49
Si5   -2.36  0.04   -0.69
H6    2.26   -0.88  -1.44
H7    1.20   -1.64  -0.21
H8    0.61   -1.12  -1.75
H9    1.46   1.71   1.75
H10   1.67   -0.06  1.82
H11   2.75   1.01   0.89
H12   -1.20  1.03   1.19
H13   -0.79  -0.65  1.15
H14   -2.01  -1.01  -1.70
H15   -3.62  -0.43  -0.01
H16   -2.73  1.23   -1.37

Relaxed:
atom  x (Å)  y (Å)  z (Å)
C1    1.20   -0.88  -0.96
P2    0.66   0.74   -0.30
C3    1.73   0.82   1.19
C4    -0.92  0.24   0.49
Si5   -2.33  0.00   -0.72
H6    2.22   -0.79  -1.34
H7    1.18   -1.66  -0.19
H8    0.56   -1.18  -1.79
H9    1.43   1.66   1.81
H10   1.66   -0.10  1.78
H11   2.77   0.96   0.89
H12   -1.22  1.04   1.17
H13   -0.78  -0.66  1.10
H14   -1.99  -1.01  -1.74
H15   -3.54  -0.46  0.00
H16   -2.63  1.27   -1.40